Computed proton affinities (gas phase, 298.15 K, from a machine-learned potential, ±0.5 kcal/mol)

COP(=O)(OC)c1ccc(OC(C)=O)cc1

ion formed	atom	proton affinity (kcal/mol)
COP(=[OH+])(OC)c1ccc(OC(C)=O)cc1	O	217.7
COP(=O)(OC)c1ccc(OC(C)=[OH+])cc1	O	198.3
COP(=O)([OH+]C)c1ccc(OC(C)=O)cc1	O	189.5

COc1ccnc2c(Cl)cc(OC(F)(F)F)nc12

ion formed	atom	proton affinity (kcal/mol)
COc1cc[nH+]c2c(Cl)cc(OC(F)(F)F)nc12	N	226.4
COc1ccnc2c(Cl)cc(OC(F)(F)F)[nH+]c12	N	218.4
C[OH+]c1ccnc2c(Cl)cc(OC(F)(F)F)nc12	O	189.3
COc1ccnc2c(Cl)cc([OH+]C(F)(F)F)nc12	O	167.9

CC(=O)NCOCC(F)F

ion formed	atom	proton affinity (kcal/mol)
CC(=[OH+])NCOCC(F)F	O	210.4

CC(=O)NN1CCC(S)CC1

ion formed	atom	proton affinity (kcal/mol)
CC(=O)N[NH+]1CCC(S)CC1	N	224.3
CC(=[OH+])NN1CCC(S)CC1	O	222.8
CC(=O)NN1CCC([SH2+])CC1	S	196.0

NC(C(=O)O)C(=O)OCCO

ion formed	atom	proton affinity (kcal/mol)
[NH3+]C(C(=O)O)C(=O)OCCO	N	215.8
NC(C(=O)OCCO)C(O)=[OH+]	O	209.1
NC(C(=O)O)C(=[OH+])OCCO	O	206.1
NC(C(=O)O)C(=O)OCC[OH2+]	O	204.8